Bond strengths, calculated (isolated molecules, 298.15 K, ±0.5 kcal/mol):

**O=C(CC1CCC1)C(O)C(F)F**

| bond | radicals formed | bond dissociation enthalpy (kcal/mol) |
| --- | --- | --- |
| C-F | O=C(CC1CCC1)C(O)[CH]F + [F] | 120.5 |
| O-H | [O]C(C(=O)CC1CCC1)C(F)F + [H] | 108.8 |
| C-H | O=C(CC1CCC1)C(O)[C](F)F + [H] | 102.7 |
| C-H | O=C(CC1[CH]CC1)C(O)C(F)F + [H] | 100.5 |
| C-H | O=C(CC1C[CH]C1)C(O)C(F)F + [H] | 100.1 |
| C-H | O=C(C[C]1CCC1)C(O)C(F)F + [H] | 98.5 |
| C-O | O=C([CH]C(F)F)CC1CCC1 + [OH] | 91.8 |
| C-H | O=C([CH]C1CCC1)C(O)C(F)F + [H] | 90.4 |
| C-C | O=[C]C(O)C(F)F + [CH2]C1CCC1 | 88.2 |
| C-C | [CH2]C(=O)C(O)C(F)F + [CH]1CCC1 | 85.0 |
| C-H | O=C(CC1CCC1)[C](O)C(F)F + [H] | 83.8 |
| C-C | O=[C]CC1CCC1 + O[CH]C(F)F | 81.5 |
| C-C | O=C([CH]O)CC1CCC1 + F[CH]F | 75.2 |

**O=C(CC1CCC1)C(O)CO**

| bond | radicals formed | bond dissociation enthalpy (kcal/mol) |
| --- | --- | --- |
| O-H | [O]CC(O)C(=O)CC1CCC1 + [H] | 108.4 |
| O-H | [O]C(CO)C(=O)CC1CCC1 + [H] | 107.9 |
| C-H | O=C(CC1[CH]CC1)C(O)CO + [H] | 100.5 |
| C-H | O=C(CC1C[CH]C1)C(O)CO + [H] | 100.2 |
| C-H | O=C(C[C]1CCC1)C(O)CO + [H] | 98.7 |
| C-O | [CH2]C(O)C(=O)CC1CCC1 + [OH] | 96.9 |
| C-H | O=C(CC1CCC1)C(O)[CH]O + [H] | 96.3 |
| C-H | O=C([CH]C1CCC1)C(O)CO + [H] | 91.3 |
| C-O | O=C([CH]CO)CC1CCC1 + [OH] | 91.3 |
| C-C | O=[C]C(O)CO + [CH2]C1CCC1 | 87.3 |
| C-C | [CH2]C(=O)C(O)CO + [CH]1CCC1 | 85.7 |
| C-H | O=C(CC1CCC1)[C](O)CO + [H] | 83.1 |
| C-C | O=[C]CC1CCC1 + O[CH]CO | 82.1 |
| C-C | O=C([CH]O)CC1CCC1 + [CH2]O | 71.3 |